# Reaction energies, calculated (isolated molecules, 298.15 K, machine-learned potential, ±0.7 kcal/mol)

| reaction | reaction enthalpy (kcal/mol) |
| --- | --- |
| NC(=O)CNS(=O)(=O)CC(N)=O + O = N + NC(=O)CS(=O)(=O)NCC(=O)O | 3.7 |
| NC(=O)CNS(=O)(=O)CC(N)=O + C = CC(N)=O + CS(=O)(=O)NCC(N)=O | 3.9 |
| NC(=O)CNS(=O)(=O)CC(N)=O + O = N + NC(=O)CNS(=O)(=O)CC(=O)O | 4.5 |
| NC(=O)CNS(=O)(=O)CC(N)=O + C = CC(N)=O + CNS(=O)(=O)CC(N)=O | 5.6 |
| NC(=O)CNS(=O)(=O)CC(N)=O + ClCl = NC(=O)CNS(=O)(=O)C(Cl)C(N)=O + Cl | -21.6 |
| NC(=O)CNS(=O)(=O)CC(N)=O + ClCl = NC(=O)CS(=O)(=O)NC(Cl)C(N)=O + Cl | -25.4 |
| NC(=O)CNS(=O)(=O)CC1CC1 + C = CC(N)=O + CNS(=O)(=O)CC1CC1 | 4.7 |
| NC(=O)CNS(=O)(=O)CC1CC1 + [H][H] = CC(C)CS(=O)(=O)NCC(N)=O | -37.1 |
| NC(=O)CNS(=O)(=O)CC1CC1 + C = CC1CC1 + CS(=O)(=O)NCC(N)=O | 4.0 |
| NC(=O)CNS(=O)(=O)CC1CC1 + O = N + O=C(O)CNS(=O)(=O)CC1CC1 | 2.3 |
| NC(=O)CNS(=O)(=O)CC1CC1 + ClCl = NC(=O)CNS(=O)(=O)C(Cl)C1CC1 + Cl | -25.4 |
| NC(=O)CNS(=O)(=O)CC1CC1 + [H][H] = CCCCS(=O)(=O)NCC(N)=O | -36.2 |
| NC(=O)CNS(=O)(=O)CC1CC1 + ClCl = NC(=O)CNS(=O)(=O)CC1(Cl)CC1 + Cl | -28.5 |